**Computed bond dissociation enthalpies (gas phase, 298.15 K, machine-learned potential, ±0.5 kcal/mol)**

**CC(=O)NC1CCN(C(C)C)CC1**

bond	radicals formed	bond dissociation enthalpy (kcal/mol)
N-H	CC(=O)[N]C1CCN(C(C)C)CC1 + [H]	107.5
C-H	[CH2]C(C)N1CCC(NC(C)=O)CC1 + [H]	101.2
C-H	CC(=O)NC1[CH]CN(C(C)C)CC1 + [H]	100.9
C-H	[CH2]C(=O)NC1CCN(C(C)C)CC1 + [H]	98.4
C-N	C[C]=O + CC(C)N1CCC([NH])CC1	97.2
C-N	CC([NH])=O + CC(C)N1CC[CH]CC1	96.8
C-H	CC(=O)N[C]1CCN(C(C)C)CC1 + [H]	95.3
C-H	C[C](C)N1CCC(NC(C)=O)CC1 + [H]	92.4
C-H	CC(=O)NC1C[CH]N(C(C)C)CC1 + [H]	90.9
C-C	[CH3] + CC(C)N1CCC(N[C]=O)CC1	88.0
C-C	C[CH]N1CCC(NC(C)=O)CC1 + [CH3]	81.1
C-N	CC(=O)NC1CC[N]CC1 + C[CH]C	79.1

**COC(=O)c1cocn1**

bond	radicals formed	bond dissociation enthalpy (kcal/mol)
C-H	COC(=O)c1[c]ocn1 + [H]	122.6
C-H	COC(=O)c1co[c]n1 + [H]	119.5
C-C	CO[C]=O + [c]1cocn1	112.0
C-O	C[O] + O=[C]c1cocn1	100.6
C-H	[CH2]OC(=O)c1cocn1 + [H]	99.3
C-O	[CH3] + [O]C(=O)c1cocn1	88.9

**C=CCC1C(=O)NC(=O)C1Cc1ccccc1**

bond	radicals formed	bond dissociation enthalpy (kcal/mol)
N-H	C=CCC1C(=O)[N]C(=O)C1Cc1ccccc1 + [H]	122.4
C-H	C=CCC1C(=O)NC(=O)C1Cc1cc[c]cc1 + [H]	113.1
C-H	C=CCC1C(=O)NC(=O)C1Cc1c[c]ccc1 + [H]	112.6
C-H	C=CCC1C(=O)NC(=O)C1Cc1[c]cccc1 + [H]	112.6
C-H	[CH]=CCC1C(=O)NC(=O)C1Cc1ccccc1 + [H]	111.5
C-H	C=[C]CC1C(=O)NC(=O)C1Cc1ccccc1 + [H]	108.4
C-C	[CH2]C1C(=O)NC(=O)C1CC=C + [c]1ccccc1	105.0
C-C	[CH]=C + [CH2]C1C(=O)NC(=O)C1Cc1ccccc1	102.1
C-H	C=CC[C]1C(=O)NC(=O)C1Cc1ccccc1 + [H]	91.8
C-H	C=CCC1[C](Cc2ccccc2)C(=O)NC1=O + [H]	91.6
C-H	C=CCC1C(=O)NC(=O)C1[CH]c1ccccc1 + [H]	91.1
C-H	C=C[CH]C1C(=O)NC(=O)C1Cc1ccccc1 + [H]	87.1
C-C	C=CCC1[CH]C(=O)NC1=O + [CH2]c1ccccc1	74.9
C-C	[CH2]C=C + O=C1[CH]C(Cc2ccccc2)C(=O)N1	71.5

**C=C(O)CNC(C)=O**

bond	radicals formed	bond dissociation enthalpy (kcal/mol)
C-H	[CH]=C(O)CNC(C)=O + [H]	115.0
C-O	C=[C]CNC(C)=O + [OH]	114.1
N-H	C=C(O)C[N]C(C)=O + [H]	109.0
C-H	[CH2]C(=O)NCC(=C)O + [H]	98.6
C-N	C=C(O)C[NH] + C[C]=O	98.3
C-C	C=[C]O + [CH2]NC(C)=O	98.2
C-C	C=C(O)CN[C]=O + [CH3]	91.3
C-N	[CH2]C(=C)O + CC([NH])=O	86.3
O-H	C=C([O])CNC(C)=O + [H]	85.9
C-H	C=C(O)[CH]NC(C)=O + [H]	83.7

**O=CC1CNC(F)C1**

bond	radicals formed	bond dissociation enthalpy (kcal/mol)
C-F	O=CC1C[CH]NC1 + [F]	115.0
N-H	O=CC1C[N]C(F)C1 + [H]	100.6
C-H	O=CC1CN[C](F)C1 + [H]	99.5
C-H	O=CC1[CH]C(F)NC1 + [H]	99.4
C-H	O=CC1[CH]NC(F)C1 + [H]	92.1
C-H	O=[C]C1CNC(F)C1 + [H]	89.7
C-H	O=C[C]1CNC(F)C1 + [H]	87.7
C-C	[CH]=O + FC1C[CH]CN1	81.2

**C=C=CCCc1ccccc1**

bond	radicals formed	bond dissociation enthalpy (kcal/mol)
C-H	C=C=CCCc1cc[c]cc1 + [H]	112.9
C-H	C=C=CCCc1[c]cccc1 + [H]	112.5
C-H	C=C=CCCc1c[c]ccc1 + [H]	112.4
C-C	[CH2]CC=C=C + [c]1ccccc1	103.3
C-H	[CH]=C=CCCc1ccccc1 + [H]	90.1
C-H	C=C=CC[CH]c1ccccc1 + [H]	88.4
C-H	C=C=[C]CCc1ccccc1 + [H]	88.2
C-H	C=C=C[CH]Cc1ccccc1 + [H]	87.2
C-C	[CH]=C=C + [CH2]Cc1ccccc1	80.2
C-C	[CH2]C=C=C + [CH2]c1ccccc1	64.9